**Bond lengths and angles (calculated, isolated molecules, atoms numbered as in the SMILES, hydrogens last)**

NC(=O)c1ccc(S)nc1:

| bond | length (Å) |
| --- | --- |
| N1-C2 | 1.365 |
| C2=O3 | 1.216 |
| C2-C4 | 1.492 |
| C4:C5 | 1.396 |
| C5:C6 | 1.379 |
| C6:C7 | 1.401 |
| C7-S8 | 1.757 |
| C7:N9 | 1.331 |
| N9:C10 | 1.337 |
| C10:C4 | 1.389 |
| N1-H11 | 1.002 |
| N1-H12 | 1.004 |
| C5-H13 | 1.081 |
| C6-H14 | 1.080 |
| S8-H15 | 1.337 |
| C10-H16 | 1.083 |

| angle | value (degrees) |
| --- | --- |
| N1-C2-O3 | 122.2 |
| N1-C2-C4 | 116.3 |
| O3-C2-C4 | 121.5 |
| C2-C4-C5 | 118.4 |
| C2-C4-C10 | 123.7 |
| C5-C4-C10 | 117.8 |
| C4-C5-C6 | 119.2 |
| C5-C6-C7 | 118.3 |
| C6-C7-S8 | 118.4 |
| C6-C7-N9 | 123.5 |
| S8-C7-N9 | 118.1 |
| C7-N9-C10 | 117.2 |
| N9-C10-C4 | 124.0 |

CC(=O)[SiH2]CCN:

| bond | length (Å) |
| --- | --- |
| C1-C2 | 1.505 |
| C2=O3 | 1.221 |
| C2-Si4 | 1.918 |
| Si4-C5 | 1.869 |
| C5-C6 | 1.525 |
| C6-N7 | 1.465 |
| C1-H8 | 1.092 |
| C1-H9 | 1.087 |
| C1-H10 | 1.091 |
| Si4-H11 | 1.479 |
| Si4-H12 | 1.481 |
| C5-H13 | 1.094 |
| C5-H14 | 1.091 |
| C6-H15 | 1.091 |
| C6-H16 | 1.095 |
| N7-H17 | 1.011 |
| N7-H18 | 1.013 |

| angle | value (degrees) |
| --- | --- |
| C1-C2-O3 | 121.3 |
| C1-C2-Si4 | 121.1 |
| O3-C2-Si4 | 117.6 |
| C2-Si4-C5 | 108.5 |
| Si4-C5-C6 | 110.2 |
| C5-C6-N7 | 108.8 |

CC(=O)[C@H]1C=CCC[C@H]1Oc1ccccc1:

| bond | length (Å) |
| --- | --- |
| C1-C2 | 1.508 |
| C2=O3 | 1.209 |
| C2-C4 | 1.529 |
| C4-C5 | 1.501 |
| C5=C6 | 1.333 |
| C6-C7 | 1.499 |
| C7-C8 | 1.524 |
| C8-C9 | 1.522 |
| C9-O10 | 1.428 |
| O10-C11 | 1.363 |
| C11:C12 | 1.393 |
| C12:C13 | 1.395 |
| C13:C14 | 1.386 |
| C14:C15 | 1.394 |
| C15:C16 | 1.385 |
| C9-C4 | 1.526 |
| C16:C11 | 1.397 |
| C1-H17 | 1.085 |
| C1-H18 | 1.090 |
| C1-H19 | 1.090 |
| C4-H20 | 1.099 |
| C5-H21 | 1.081 |
| C6-H22 | 1.083 |
| C7-H23 | 1.093 |
| C7-H24 | 1.091 |
| C8-H25 | 1.089 |
| C8-H26 | 1.093 |
| C9-H27 | 1.093 |
| C12-H28 | 1.079 |
| C13-H29 | 1.081 |
| C14-H30 | 1.080 |
| C15-H31 | 1.081 |
| C16-H32 | 1.081 |

| angle | value (degrees) |
| --- | --- |
| C1-C2-O3 | 121.5 |
| C1-C2-C4 | 116.9 |
| O3-C2-C4 | 121.5 |
| C2-C4-C5 | 112.1 |
| C2-C4-C9 | 111.5 |
| C5-C4-C9 | 112.4 |
| C4-C5-C6 | 123.2 |
| C5-C6-C7 | 123.4 |
| C6-C7-C8 | 111.8 |
| C7-C8-C9 | 111.0 |
| C8-C9-O10 | 111.2 |
| C8-C9-C4 | 110.4 |
| O10-C9-C4 | 105.8 |
| C9-O10-C11 | 119.0 |

CC(=O)[C@H]1C=CCC[C@@H]1Oc1ccccc1:

| bond | length (Å) |
| --- | --- |
| C1-C2 | 1.507 |
| C2=O3 | 1.212 |
| C2-C4 | 1.526 |
| C4-C5 | 1.508 |
| C5=C6 | 1.334 |
| C6-C7 | 1.497 |
| C7-C8 | 1.523 |
| C8-C9 | 1.516 |
| C9-O10 | 1.428 |
| O10-C11 | 1.361 |
| C11:C12 | 1.396 |
| C12:C13 | 1.385 |
| C13:C14 | 1.394 |
| C14:C15 | 1.386 |
| C15:C16 | 1.395 |
| C9-C4 | 1.528 |
| C16:C11 | 1.394 |
| C1-H17 | 1.085 |
| C1-H18 | 1.090 |
| C1-H19 | 1.090 |
| C4-H20 | 1.097 |
| C5-H21 | 1.083 |
| C6-H22 | 1.083 |
| C7-H23 | 1.091 |
| C7-H24 | 1.092 |
| C8-H25 | 1.091 |
| C8-H26 | 1.089 |
| C9-H27 | 1.089 |
| C12-H28 | 1.080 |
| C13-H29 | 1.081 |
| C14-H30 | 1.080 |
| C15-H31 | 1.081 |
| C16-H32 | 1.080 |

| angle | value (degrees) |
| --- | --- |
| C1-C2-O3 | 121.5 |
| C1-C2-C4 | 116.8 |
| O3-C2-C4 | 121.7 |
| C2-C4-C5 | 111.4 |
| C2-C4-C9 | 111.7 |
| C5-C4-C9 | 112.4 |
| C4-C5-C6 | 123.4 |
| C5-C6-C7 | 123.4 |
| C6-C7-C8 | 111.7 |
| C7-C8-C9 | 111.6 |
| C8-C9-O10 | 106.5 |
| C8-C9-C4 | 111.3 |
| O10-C9-C4 | 110.0 |
| C9-O10-C11 | 118.3 |

CSCNC(=O)OCOC(C)=O:

| bond | length (Å) |
| --- | --- |
| C1-S2 | 1.803 |
| S2-C3 | 1.806 |
| C3-N4 | 1.441 |
| N4-C5 | 1.353 |
| C5=O6 | 1.205 |
| C5-O7 | 1.367 |
| O7-C8 | 1.408 |
| C8-O9 | 1.415 |
| O9-C10 | 1.355 |
| C10-C11 | 1.496 |
| C10=O12 | 1.202 |
| C1-H13 | 1.087 |
| C1-H14 | 1.087 |
| C1-H15 | 1.087 |
| C3-H16 | 1.087 |
| C3-H17 | 1.088 |
| N4-H18 | 1.005 |
| C8-H19 | 1.086 |
| C8-H20 | 1.084 |
| C11-H21 | 1.084 |
| C11-H22 | 1.087 |
| C11-H23 | 1.089 |

| angle | value (degrees) |
| --- | --- |
| C1-S2-C3 | 99.3 |
| S2-C3-N4 | 114.6 |
| C3-N4-C5 | 121.0 |
| N4-C5-O6 | 126.3 |
| N4-C5-O7 | 109.1 |
| O6-C5-O7 | 124.5 |
| C5-O7-C8 | 115.7 |
| O7-C8-O9 | 108.7 |
| C8-O9-C10 | 115.1 |
| O9-C10-C11 | 110.9 |
| O9-C10-O12 | 123.1 |
| C11-C10-O12 | 126.0 |

CC/C=C/CCCl:

| bond | length (Å) |
| --- | --- |
| C1-C2 | 1.527 |
| C2-C3 | 1.496 |
| C3=C4 | 1.333 |
| C4-C5 | 1.498 |
| C5-C6 | 1.518 |
| C6-Cl7 | 1.788 |
| C1-H8 | 1.089 |
| C1-H9 | 1.089 |
| C1-H10 | 1.090 |
| C2-H11 | 1.091 |
| C2-H12 | 1.093 |
| C3-H13 | 1.087 |
| C4-H14 | 1.087 |
| C5-H15 | 1.091 |
| C5-H16 | 1.090 |
| C6-H17 | 1.087 |
| C6-H18 | 1.086 |

| angle | value (degrees) |
| --- | --- |
| C1-C2-C3 | 112.0 |
| C2-C3-C4 | 124.9 |
| C3-C4-C5 | 124.3 |
| C4-C5-C6 | 110.5 |
| C5-C6-Cl7 | 111.2 |